**Enthalpies of isomers of C8H14N2 (computed, gas phase, 298.15 K, from a machine-learned potential, ±0.009 eV)**

isomer: relative enthalpy (eV)
C#C[C@H]1CCC[C@H](CN)N1: 0.000
C#C[C@H]1CCC[C@@H](CN)N1: 0.023